**Electron affinities of radicals, calculated (isolated molecules, 298.15 K, machine-learned potential, ±2 kJ/mol)**

radical,anion,electron affinity (kJ/mol)
[O]P(=O)(O)CC1CCC1,O=P([O-])(O)CC1CCC1,403.5
[O]CCNCCl,[O-]CCNCCl,218.6
[CH2]C(=O)N(C)CS(C)=O,[CH2-]C(=O)N(C)CS(C)=O,201.9
CC(=O)N(C)[CH]S(C)=O,CC(=O)N(C)[CH-]S(C)=O,193.9
[CH2]S(=O)CN(C)C(C)=O,[CH2-]S(=O)CN(C)C(C)=O,207.1